## Reaction enthalpies from bond strengths, calculated (isolated molecules, 298.15 K, bond dissociation enthalpies in kJ/mol, from a machine-learned potential, ±2 kJ/mol)

C=C(C)CP[N+](=O)[O-] + ammonia, N → N[N+](=O)[O-] + C=C(C)CP; broken N-P in C=C(C)CP[N+](=O)[O-] 197.6, N-H in ammonia, N 448.6; formed N-N in N[N+](=O)[O-] 215.4, P-H in C=C(C)CP 341.2; ΔH 646.2 - 556.6 = 89.6 kJ/mol

CC(C)CCC(C)C(N)=O + hydrogen bromide, Br → CC(CCBr)C(N)=O + propane, CCC; broken C-C in CC(C)CCC(C)C(N)=O 366.8, Br-H in hydrogen bromide, Br 364.7; formed C-Br in CC(CCBr)C(N)=O 305.8, C-H in propane, CCC 411.8; ΔH 731.5 - 717.6 = 13.9 kJ/mol

C=Cc1nc(NC(C)=O)cc([N+](=O)[O-])n1 + water, O → vinyl alcohol, C=CO + CC(=O)Nc1cc([N+](=O)[O-])ncn1; broken C-C in C=Cc1nc(NC(C)=O)cc([N+](=O)[O-])n1 489.2, O-H in water, O 496.4; formed C-O in vinyl alcohol, C=CO 458.8, C-H in CC(=O)Nc1cc([N+](=O)[O-])ncn1 461.2; ΔH 985.6 - 920.0 = 65.6 kJ/mol